Computed dissociation curves (gas phase, molecules kept rigid in the shapes that they have in contact, zero with the same shapes far apart, machine-learned potential, ±0.1 kcal/mol):

**O[SiH2]OCS and CSC (dimethyl sulfide), H···S**

distance (Å),energy (kcal/mol)
1.87,-3.6
2.07,-7.3
2.27,-8.1
2.47,-7.7
2.67,-6.7
2.97,-5.1
3.27,-3.8
3.77,-2.3
4.27,-1.4
5.27,-0.6
6.27,-0.3
8.27,-0.1

**CNC(=O)CS and C#N (hydrogen cyanide), O···H**

distance (Å),energy (kcal/mol)
1.55,-3.5
1.75,-7.1
1.95,-7.9
2.15,-7.5
2.35,-6.6
2.65,-5.2
2.95,-4.0
3.45,-2.6
3.95,-1.8
4.95,-0.9
5.95,-0.5
7.95,-0.2

**C=C(C)CO[SiH3] and COC=O (methyl formate), Si···C**

distance (Å),energy (kcal/mol)
3.74,-3.1
3.94,-4.7
4.14,-5.1
4.34,-4.9
4.54,-4.4
4.84,-3.6
5.14,-2.8
5.64,-1.8
6.14,-1.2
7.14,-0.5
8.14,-0.3
10.14,-0.1